## Calculated bond dissociation enthalpies of N#Cc1cccc(NCc2ccccc2)c1 (isolated molecules, 298.15 K, machine-learned potential, ±0.6 kcal/mol)

{"bond": "C-C", "radicals_formed": "[C]#N + [c]1cccc(NCc2ccccc2)c1", "bond_dissociation_enthalpy_kcal_per_mol": 134.3}
{"bond": "C-N", "radicals_formed": "N#Cc1c[c]ccc1 + [NH]Cc1ccccc1", "bond_dissociation_enthalpy_kcal_per_mol": 102.7}
{"bond": "C-N", "radicals_formed": "N#Cc1cccc([NH])c1 + [CH2]c1ccccc1", "bond_dissociation_enthalpy_kcal_per_mol": 63.3}
{"bond": "C-C", "radicals_formed": "[CH2]Nc1cccc(C#N)c1 + [c]1ccccc1", "bond_dissociation_enthalpy_kcal_per_mol": 94.4}
{"bond": "C-H", "radicals_formed": "N#Cc1[c]ccc(NCc2ccccc2)c1 + [H]", "bond_dissociation_enthalpy_kcal_per_mol": 115.5}
{"bond": "C-H", "radicals_formed": "N#Cc1c[c]cc(NCc2ccccc2)c1 + [H]", "bond_dissociation_enthalpy_kcal_per_mol": 113.1}
{"bond": "C-H", "radicals_formed": "N#Cc1cc[c]c(NCc2ccccc2)c1 + [H]", "bond_dissociation_enthalpy_kcal_per_mol": 113.3}
{"bond": "N-H", "radicals_formed": "N#Cc1cccc([N]Cc2ccccc2)c1 + [H]", "bond_dissociation_enthalpy_kcal_per_mol": 91.3}
{"bond": "C-H", "radicals_formed": "N#Cc1cccc(N[CH]c2ccccc2)c1 + [H]", "bond_dissociation_enthalpy_kcal_per_mol": 80.9}
{"bond": "C-H", "radicals_formed": "N#Cc1cccc(NCc2[c]cccc2)c1 + [H]", "bond_dissociation_enthalpy_kcal_per_mol": 112.5}
{"bond": "C-H", "radicals_formed": "N#Cc1cccc(NCc2c[c]ccc2)c1 + [H]", "bond_dissociation_enthalpy_kcal_per_mol": 112.5}
{"bond": "C-H", "radicals_formed": "N#Cc1cccc(NCc2cc[c]cc2)c1 + [H]", "bond_dissociation_enthalpy_kcal_per_mol": 113.0}
{"bond": "C-H", "radicals_formed": "N#Cc1[c]c(NCc2ccccc2)ccc1 + [H]", "bond_dissociation_enthalpy_kcal_per_mol": 114.4}